**Heats of reaction, calculated (gas phase, 298.15 K, ±0.03 eV)**

reaction: type, ΔH (eV), Gibbs energy of reaction (eV)
O=[N+]([O-])OCC1CC1 + ClCl -> O=[N+]([O-])OC(Cl)C1CC1 + Cl: chlorination of a saturated carbon, -1.278, -1.258
O=[N+]([O-])OCC1CC1 + [H][H] -> CCCCO[N+](=O)[O-]: opening of the three-membered ring with hydrogen, -1.574, -1.250
O=[N+]([O-])OCC1CC1 + ClCl -> O=[N+]([O-])OCC1CC1Cl + Cl: chlorination of a saturated carbon, -1.160, -1.127
O=[N+]([O-])OCC1CC1 + O -> OCC1CC1 + O[N+](=O)[O-]: hydrolysis of the nitrate, 0.259, 0.200
O=[N+]([O-])OCC1CC1 + [H][H] -> CC(C)CO[N+](=O)[O-]: opening of the three-membered ring with hydrogen, -1.649, -1.313
O=[N+]([O-])OCC1CC1 + C -> CC1CC1 + CO[N+](=O)[O-]: exchange of groups with methane, 0.240, 0.155
CCC(C)=S + ClCl -> CCC(=S)CCl + Cl: chlorination of a saturated carbon, -1.120, -1.086
CCC(C)=S + C -> CC + CC(C)=S: exchange of groups with methane, 0.083, 0.066
CCC(C)=S + C -> CC + CCC=S: exchange of groups with methane, 0.329, 0.301
CCC(C)=S + ClCl -> CC(=S)CCCl + Cl: chlorination of a saturated carbon, -1.203, -1.159
Nc1cnc(C=O)nc1 + C#N -> N#CC(O)c1ncc(N)cn1: addition of hydrogen cyanide to the carbonyl group, -0.660, -0.181
Nc1cnc(C=O)nc1 + ClCl -> Nc1cnc(C=O)nc1Cl + Cl: chlorination of the aromatic ring, -1.387, -1.359
Nc1cnc(C=O)nc1 + OO -> Nc1cnc(C(=O)O)nc1 + O: oxidation of the C(=O)-H group with hydrogen peroxide, -3.759, -3.685
Nc1cnc(C=O)nc1 + CN -> CN=Cc1ncc(N)cn1 + O: imine formation with methylamine, -0.245, -0.194
Nc1cnc(C=O)nc1 + CO -> COC(O)c1ncc(N)cn1: addition of methanol to the carbonyl group, -0.575, -0.026
Nc1cnc(C=O)nc1 + [H][H] -> Nc1cnc(CO)nc1: hydrogenation of the C=O bond, -0.899, -0.530
Nc1cnc(C=O)nc1 + O[N+](=O)[O-] -> Nc1cnc(C=O)nc1[N+](=O)[O-] + O: nitration of the aromatic ring with nitric acid, -1.210, -1.158
Nc1cnc(C=O)nc1 + NO -> Nc1cnc(C=NO)nc1 + O: oxime formation, -0.653, -0.561
C=CCC(F)CC(=C)C + ClCl -> C=CCC(F)C(Cl)C(=C)C + Cl: chlorination of a saturated carbon, -1.251, -1.234
C=CCC(F)CC(=C)C + Cl -> C=C(C)CC(F)CCCCl: addition of hydrogen chloride to the C=C bond, -0.649, -0.186
C=CCC(F)CC(=C)C + Br -> C=C(C)CC(F)CC(C)Br: addition of hydrogen bromide to the C=C bond, -0.851, -0.358
C=CCC(F)CC(=C)C + BrBr -> C=C(C)CC(F)CC(Br)CBr: addition of bromine to the C=C bond, -1.225, -0.722
C=CCC(F)CC(=C)C + BrBr -> C=CCC(F)CC(C)(Br)CBr: addition of bromine to the C=C bond, -1.245, -0.729
C=CCC(F)CC(=C)C + O -> C=CCC(F)CC(C)(C)O: addition of water to the C=C bond, -0.587, -0.080
C=CCC(F)CC(=C)C + O -> C=C(C)CC(F)CC(C)O: addition of water to the C=C bond, -0.548, -0.080
C=CCC(F)CC(=C)C + C=CC=C -> C=CCC(F)CC1(C)CC=CCC1: Diels-Alder reaction with 1,3-butadiene, -1.608, -0.933